**Calculated reaction enthalpies from bond strengths (isolated molecules, 298.15 K, bond dissociation enthalpies in kJ/mol, ±2 kJ/mol)**

NC=CC1CC1 + CCl (chloromethane) → CC=CC1CC1 + NCl
Broken: C-N in NC=CC1CC1 425.7, C-Cl in CCl (chloromethane) 349.7
Formed: C-C in CC=CC1CC1 421.0, N-Cl in NCl 256.4
ΔH = 775.4 - 677.4 = 98.0 kJ/mol

Cc1cncc(C(C)C)c1 + Br (hydrogen bromide) → CC(C)Br + Cc1cccnc1 (3-methylpyridine)
Broken: C-C in Cc1cncc(C(C)C)c1 423.3, Br-H in Br (hydrogen bromide) 364.7
Formed: C-Br in CC(C)Br 297.8, C-H in Cc1cccnc1 (3-methylpyridine) 471.9
ΔH = 788.0 - 769.7 = 18.3 kJ/mol